Calculated tautomeric equilibria (gas phase, 298.15 K, from a machine-learned potential, ±0.6 kcal/mol):

| tautomer A | tautomer B | ΔH (A to B) (kcal/mol) | ΔG (A to B) (kcal/mol) |
| --- | --- | --- | --- |
| C=C(O)NC1CCCC(O)C1 | CC(=O)NC1CCCC(O)C1 | -26.8 | -27.0 |
| CC(O)=NC1CCCC(O)C1 | CC(=O)NC1CCCC(O)C1 | -14.2 | -14.0 |
| CC(O)=NC1CCCC(OS(C)(=O)=O)C1 | CC(=O)NC1CCCC(OS(C)(=O)=O)C1 | -14.8 | -14.7 |
| C=C(O)NC1CCCC(OS(C)(=O)=O)C1 | CC(=O)NC1CCCC(OS(C)(=O)=O)C1 | -27.5 | -28.0 |
| CC(O)=NC1CCCC(=[N+]([O-])O)C1 | CC(=O)NC1CCCC([N+](=O)[O-])C1 | -23.8 | -24.1 |
| CC(O)=NC1CCCC([N+](=O)[O-])C1 | CC(=O)NC1CCCC([N+](=O)[O-])C1 | -12.2 | -12.8 |
| C=C(O)NC1CCCC(=[N+]([O-])O)C1 | CC(=O)NC1CCCC([N+](=O)[O-])C1 | -35.1 | -37.5 |
| CC(=O)NC1CCCC(=[N+]([O-])O)C1 | CC(=O)NC1CCCC([N+](=O)[O-])C1 | -12.2 | -11.9 |
| CC(O)=NC1CCCC(c2ccccc2)C1 | CC(=O)NC1CCCC(c2ccccc2)C1 | -12.8 | -13.2 |
| C=C(O)NC1CCCC(c2ccccc2)C1 | CC(=O)NC1CCCC(c2ccccc2)C1 | -24.9 | -25.8 |
| CC(=O)OC1CCCC(=C(O)O)C1 | CC(=O)OC1CCCC(C(=O)O)C1 | -24.3 | -24.1 |
| C=C(O)OC1CCCC(=C(O)O)C1 | CC(=O)OC1CCCC(C(=O)O)C1 | -51.4 | -51.5 |
| C=C(O)OC1CCCC(C(=O)O)C1 | CC(=O)OC1CCCC(C(=O)O)C1 | -27.3 | -28.0 |
| C=C(O)OC1CCCC(C(C)(C)C)C1 | CC(=O)OC1CCCC(C(C)(C)C)C1 | -26.7 | -27.7 |